Bonds broken and formed, computed (isolated molecules, 298.15 K, bond dissociation enthalpies in kJ/mol, ±2 kJ/mol)

c1nc2c(o1)CCCC2 + chloromethane (CCl) → methane (C) + ClC1CCCc2ocnc21; broken H-C in c1nc2c(o1)CCCC2 372, C-Cl in chloromethane (CCl) 350; formed H-C in methane (C) 438, C-Cl in ClC1CCCc2ocnc21 309; ΔH 722 - 747 = -25 kJ/mol

CC(N)CCF + methane (C) → CCCC(C)N + hydrogen fluoride (F); broken C-F in CC(N)CCF 472, C-H in methane (C) 438; formed C-C in CCCC(C)N 371, F-H in hydrogen fluoride (F) 570; ΔH 910 - 941 = -31 kJ/mol

C=C(C)C=CCC#N + bromine (BrBr) → C=C(C)C=CBr + N#CCBr; broken C-C in C=C(C)C=CCC#N 395, Br-Br in bromine (BrBr) 192; formed C-Br in C=C(C)C=CBr 337, C-Br in N#CCBr 243; ΔH 587 - 580 = 7 kJ/mol